**Enthalpies of isomers (calculated, gas phase, 298.15 K)**

C12H10F3N3 (±3 kJ/mol)

isomer,enthalpy above the lowest of these (kJ/mol)
FC(F)(F)[C@H]1CNCc2nc3ccccc3nc21,0.0
FC(F)(F)c1cccc(CNc2ccnnc2)c1,123.8

C6H7NO3S (±0.9 kJ/mol)

isomer,enthalpy above the lowest of these (kJ/mol)
C[S@](=O)/C=C/C(=O)OCC#N,0.0
C[S@](=O)/C=C\C(=O)OCC#N,12.3

C10H9NO5 (±1.1 kJ/mol)

isomer,enthalpy above the lowest of these (kJ/mol)
O=C(/C=C/[C@H](O)Oc1ccccc1)[N+](=O)[O-],0.0
O=C(/C=C\[C@H](O)Oc1ccccc1)[N+](=O)[O-],6.9

C13H19N3O2S2 (±1.3 kJ/mol)

isomer,enthalpy above the lowest of these (kJ/mol)
O=S(=O)(Nc1ccccc1)[C@]12CCNCC[C@H]1SCN2,0.0
O=S(=O)(Nc1ccccc1)[C@]12CCNCC[C@@H]1SCN2,2.0

C13H12N6O2 (±4 kJ/mol)

isomer,enthalpy above the lowest of these (kJ/mol)
O=C(Cc1cccn1C(=O)Nc1ncc[nH]1)n1cccn1,0.0
O=C(c1c[nH]cn1)N(COc1ccccc1)c1nnc[nH]1,55.8
CC(=O)N(c1nn[nH]n1)[C@H](O)c1ccc2cccnc2c1,84.0
Cn1nncc1NC(=O)N[C@]1(C#N)COc2ccccc21,119.4

C17H20N2O (±1.3 kJ/mol)

isomer,enthalpy above the lowest of these (kJ/mol)
c1cc2ccc(C[C@H]3CCCC[C@@H]4OC[C@H]34)cc2nn1,0.0
c1cc2ccc(C[C@H]3CCCC[C@H]4OC[C@@H]34)cc2nn1,8.6
c1cc2ccc(C[C@H]3CCCC[C@H]4OC[C@H]34)cc2nn1,14.5
c1cc2ccc(C[C@H]3CCCC[C@@H]4OC[C@@H]34)cc2nn1,21.0

C14H16N2O (±1.1 kJ/mol)

isomer,enthalpy above the lowest of these (kJ/mol)
C[C@H](Oc1ccccc1)[C@H](C)c1cnccn1,0.0
C[C@@H](Oc1ccccc1)[C@H](C)c1cnccn1,0.2

C5H11NOS (±0.8 kJ/mol)

isomer,enthalpy above the lowest of these (kJ/mol)
C/N=C(\CS)COC,0.0
C/N=C(/CS)COC,0.3